# Bonds broken and formed, calculated (gas phase, 298.15 K, bond dissociation enthalpies in kJ/mol, machine-learned potential, ±2 kJ/mol)

CCc1ncnc(N)n1 + water (O) → ethanol (CCO) + Nc1ncncn1
Broken: C-C in CCc1ncnc(N)n1 424, O-H in water (O) 496
Formed: C-O in ethanol (CCO) 393, C-H in Nc1ncncn1 451
ΔH = 920 - 844 = 76 kJ/mol

CCc1ncncn1 + ammonia (N) → CCc1ncnc(N)n1 + hydrogen ([H][H])
Broken: C-H in CCc1ncncn1 451, N-H in ammonia (N) 449
Formed: C-N in CCc1ncnc(N)n1 475, H-H in hydrogen ([H][H]) 435
ΔH = 900 - 910 = -10 kJ/mol

CCc1nnc(CO)s1 + ammonia (N) → NCO + CCc1nncs1
Broken: C-C in CCc1nnc(CO)s1 427, N-H in ammonia (N) 449
Formed: C-N in NCO 369, C-H in CCc1nncs1 475
ΔH = 876 - 844 = 32 kJ/mol

CCc1nnc[nH]1 + chloromethane (CCl) → propane (CCC) + Clc1nnc[nH]1
Broken: C-C in CCc1nnc[nH]1 464, C-Cl in chloromethane (CCl) 350
Formed: C-C in propane (CCC) 372, C-Cl in Clc1nnc[nH]1 415
ΔH = 814 - 787 = 27 kJ/mol